## Bond strengths (calculated, isolated molecules, 298.15 K, from a machine-learned potential, ±0.5 kcal/mol)

### Nc1ncns1

| bond | radicals formed | bond dissociation enthalpy (kcal/mol) |
| --- | --- | --- |
| C-H | Nc1n[c]ns1 + hydrogen atom ([H]) | 112.5 |
| C-N | amino radical ([NH2]) + [c]1ncns1 | 108.8 |
| N-H | [NH]c1ncns1 + hydrogen atom ([H]) | 93.8 |

### C1CC2CNC2CN1

| bond | radicals formed | bond dissociation enthalpy (kcal/mol) |
| --- | --- | --- |
| C-H | C1C[C]2CNC2CN1 + hydrogen atom ([H]) | 98.9 |
| C-H | [CH]1CNCC2NCC12 + hydrogen atom ([H]) | 95.6 |
| N-H | C1CC2CNC2C[N]1 + hydrogen atom ([H]) | 94.5 |
| C-H | [CH]1NC2CNCCC12 + hydrogen atom ([H]) | 93.9 |
| N-H | C1CC2C[N]C2CN1 + hydrogen atom ([H]) | 93.4 |
| C-H | C1CC2CN[C]2CN1 + hydrogen atom ([H]) | 92.7 |
| C-H | [CH]1CC2CNC2CN1 + hydrogen atom ([H]) | 90.8 |
| C-H | [CH]1NCCC2CNC12 + hydrogen atom ([H]) | 89.3 |

### CC(C)(C)c1cc(Br)on1

| bond | radicals formed | bond dissociation enthalpy (kcal/mol) |
| --- | --- | --- |
| C-H | CC(C)(C)c1[c]c(Br)on1 + hydrogen atom ([H]) | 121.6 |
| C-C | tert-butyl radical (C[C](C)C) + Brc1c[c]no1 | 106.5 |
| C-H | [CH2]C(C)(C)c1cc(Br)on1 + hydrogen atom ([H]) | 103.1 |
| C-Br | CC(C)(C)c1c[c]on1 + bromine atom ([Br]) | 84.3 |
| C-C | methyl radical ([CH3]) + C[C](C)c1cc(Br)on1 | 78.1 |

### CC(C)CC=COS(C)(=O)=O

| bond | radicals formed | bond dissociation enthalpy (kcal/mol) |
| --- | --- | --- |
| C-H | CC(C)CC=[C]OS(C)(=O)=O + hydrogen atom ([H]) | 112.9 |
| C-H | CC(C)C[C]=COS(C)(=O)=O + hydrogen atom ([H]) | 111.0 |
| C-C | [CH2]C(C)C + [CH]=COS(C)(=O)=O | 105.5 |
| C-H | [CH2]S(=O)(=O)OC=CCC(C)C + hydrogen atom ([H]) | 104.8 |
| C-H | [CH2]C(C)CC=COS(C)(=O)=O + hydrogen atom ([H]) | 102.0 |
| C-O | [CH]=CCC(C)C + CS([O])(=O)=O | 99.8 |
| C-H | C[C](C)CC=COS(C)(=O)=O + hydrogen atom ([H]) | 97.4 |
| C-C | methyl radical ([CH3]) + C[CH]CC=COS(C)(=O)=O | 89.1 |
| C-H | CC(C)[CH]C=COS(C)(=O)=O + hydrogen atom ([H]) | 87.5 |
| C-S | CC(C)CC=CO[S](=O)=O + methyl radical ([CH3]) | 78.5 |
| C-C | isopropyl radical (C[CH]C) + [CH2]C=COS(C)(=O)=O | 74.2 |
| O-S | CC(C)CC=C[O] + C[S](=O)=O | 54.9 |

### COCN=Cc1ccco1

| bond | radicals formed | bond dissociation enthalpy (kcal/mol) |
| --- | --- | --- |
| C-H | COCN=Cc1[c]cco1 + hydrogen atom ([H]) | 120.7 |
| C-H | COCN=Cc1c[c]co1 + hydrogen atom ([H]) | 119.9 |
| C-H | COCN=Cc1cc[c]o1 + hydrogen atom ([H]) | 119.8 |
| C-C | [CH]=NCOC + [c]1ccco1 | 114.7 |
| C-H | COCN=[C]c1ccco1 + hydrogen atom ([H]) | 99.0 |
| C-H | [CH2]OCN=Cc1ccco1 + hydrogen atom ([H]) | 96.2 |
| C-O | methyl radical ([CH3]) + [O]CN=Cc1ccco1 | 82.5 |
| C-N | [CH2]OC + [N]=Cc1ccco1 | 76.9 |
| C-H | CO[CH]N=Cc1ccco1 + hydrogen atom ([H]) | 73.4 |
| C-O | methoxy radical (C[O]) + [CH2]N=Cc1ccco1 | 69.9 |

### N#CCC(C=O)Cc1ccc(C(F)(F)F)cc1

| bond | radicals formed | bond dissociation enthalpy (kcal/mol) |
| --- | --- | --- |
| C-C | [C]#N + [CH2]C(C=O)Cc1ccc(C(F)(F)F)cc1 | 120.9 |
| C-F | N#CCC(C=O)Cc1ccc([C](F)F)cc1 + fluorine atom ([F]) | 119.0 |
| C-H | N#CCC(C=O)Cc1c[c]c(C(F)(F)F)cc1 + hydrogen atom ([H]) | 114.4 |
| C-H | N#CCC(C=O)Cc1[c]cc(C(F)(F)F)cc1 + hydrogen atom ([H]) | 112.7 |
| C-C | N#CCC(C=O)Cc1cc[c]cc1 + F[C](F)F | 110.4 |
| C-C | [CH2]C(C=O)CC#N + FC(F)(F)c1cc[c]cc1 | 104.2 |
| C-H | N#C[CH]C(C=O)Cc1ccc(C(F)(F)F)cc1 + hydrogen atom ([H]) | 94.2 |
| C-H | N#CCC([C]=O)Cc1ccc(C(F)(F)F)cc1 + hydrogen atom ([H]) | 89.8 |
| C-H | N#CCC([CH]c1ccc(C(F)(F)F)cc1)C=O + hydrogen atom ([H]) | 89.5 |
| C-H | N#CC[C](C=O)Cc1ccc(C(F)(F)F)cc1 + hydrogen atom ([H]) | 88.6 |
| C-C | N#CC[CH]Cc1ccc(C(F)(F)F)cc1 + formyl radical ([CH]=O) | 82.7 |
| C-C | [CH2]C#N + O=C[CH]Cc1ccc(C(F)(F)F)cc1 | 73.3 |
| C-C | N#CC[CH]C=O + [CH2]c1ccc(C(F)(F)F)cc1 | 70.2 |

### NCc1ccc2ccc(C(F)(F)F)nc2c1

| bond | radicals formed | bond dissociation enthalpy (kcal/mol) |
| --- | --- | --- |
| C-F | NCc1ccc2ccc([C](F)F)nc2c1 + fluorine atom ([F]) | 118.0 |
| C-H | NCc1[c]c2nc(C(F)(F)F)ccc2cc1 + hydrogen atom ([H]) | 115.3 |
| C-H | NCc1ccc2c[c]c(C(F)(F)F)nc2c1 + hydrogen atom ([H]) | 114.5 |
| C-H | NCc1[c]cc2ccc(C(F)(F)F)nc2c1 + hydrogen atom ([H]) | 113.5 |
| C-H | NCc1ccc2[c]cc(C(F)(F)F)nc2c1 + hydrogen atom ([H]) | 112.9 |
| C-H | NCc1c[c]c2ccc(C(F)(F)F)nc2c1 + hydrogen atom ([H]) | 112.9 |
| C-C | NCc1ccc2cc[c]nc2c1 + F[C](F)F | 103.1 |
| N-H | [NH]Cc1ccc2ccc(C(F)(F)F)nc2c1 + hydrogen atom ([H]) | 100.6 |
| C-C | [CH2]N + FC(F)(F)c1ccc2cc[c]cc2n1 | 96.4 |
| C-H | N[CH]c1ccc2ccc(C(F)(F)F)nc2c1 + hydrogen atom ([H]) | 79.3 |
| C-N | amino radical ([NH2]) + [CH2]c1ccc2ccc(C(F)(F)F)nc2c1 | 73.2 |

### C=Cc1cc(CC)cc(S)n1

| bond | radicals formed | bond dissociation enthalpy (kcal/mol) |
| --- | --- | --- |
| C-H | C=Cc1cc(CC)[c]c(S)n1 + hydrogen atom ([H]) | 113.9 |
| C-H | C=Cc1[c]c(CC)cc(S)n1 + hydrogen atom ([H]) | 113.8 |
| C-C | vinyl radical ([CH]=C) + CCc1c[c]nc(S)c1 | 113.2 |
| C-H | [CH]=Cc1cc(CC)cc(S)n1 + hydrogen atom ([H]) | 111.6 |
| C-H | C=[C]c1cc(CC)cc(S)n1 + hydrogen atom ([H]) | 106.1 |
| C-C | C=Cc1c[c]cc(S)n1 + ethyl radical ([CH2]C) | 102.8 |
| C-H | [CH2]Cc1cc(S)nc(C=C)c1 + hydrogen atom ([H]) | 101.9 |
| C-H | C=Cc1cc([CH]C)cc(S)n1 + hydrogen atom ([H]) | 89.1 |
| S-H | C=Cc1cc(CC)cc([S])n1 + hydrogen atom ([H]) | 86.1 |
| C-S | C=Cc1cc(CC)c[c]n1 + sulfanyl radical ([SH]) | 84.8 |
| C-C | [CH2]c1cc(S)nc(C=C)c1 + methyl radical ([CH3]) | 79.0 |